## Electron affinities of radicals (calculated, gas phase, 298.15 K, from a machine-learned potential, ±0.03 eV)

{"radical": "[CH2]C(=O)NC1CCCNC(C=NOC(F)F)C1", "anion": "[CH2-]C(=O)NC1CCCNC(C=NOC(F)F)C1", "electron_affinity_ev": 1.731}
{"radical": "CC(=O)[N]C1CCCNC(C=NOC(F)F)C1", "anion": "CC(=O)[N-]C1CCCNC(C=NOC(F)F)C1", "electron_affinity_ev": 3.168}
{"radical": "CC(=O)NC1CCC[N]C(C=NOC(F)F)C1", "anion": "CC(=O)NC1CCC[N-]C(C=NOC(F)F)C1", "electron_affinity_ev": 1.845}
{"radical": "[CH2]C(=O)NC1CCCOC1C#N", "anion": "[CH2-]C(=O)NC1CCCOC1C#N", "electron_affinity_ev": 1.937}
{"radical": "CC(=O)[N]C1CCCOC1C#N", "anion": "CC(=O)[N-]C1CCCOC1C#N", "electron_affinity_ev": 3.262}
{"radical": "CC(=O)NC1CCCO[C]1C#N", "anion": "CC(=O)NC1CCCO[C-]1C#N", "electron_affinity_ev": 1.656}